# Computed electron affinities of radicals (gas phase, 298.15 K, ±0.4 kcal/mol)

radical	anion	electron affinity (kcal/mol)
N#C[C]1OC1[SiH3]	N#C[C-]1OC1[SiH3]	46.9
N#C[C]1OC1CF	N#C[C-]1OC1CF	51.8